# Deprotonation enthalpies, computed (gas phase, 298.15 K, from a machine-learned potential, ±0.5 kcal/mol)

## CC(C)(C)CC#CCS

| ion formed | atom | deprotonation enthalpy (kcal/mol) |
| --- | --- | --- |
| CC(C)(C)CC#CC[S-] | S | 348.6 |

## CC(C)CC#CCCN

| ion formed | atom | deprotonation enthalpy (kcal/mol) |
| --- | --- | --- |
| CC(C)CC#CCC[NH-] | N | 392.6 |